**Computed acidities (gas phase, 298.15 K, ±0.6 kcal/mol)**

C=CC(NC=CCc1ccccc1)C1CC1

ion formed	atom	deprotonation enthalpy (kcal/mol)
C=CC([N-]C=CCc1ccccc1)C1CC1	N	362.1

CS(=O)(=O)C1NCC2OCCC21C(F)F

ion formed	atom	deprotonation enthalpy (kcal/mol)
[CH2-]S(=O)(=O)C1NCC2OCCC21C(F)F	C	357.0
CS(=O)(=O)[C-]1NCC2OCCC12C(F)F	C	362.3

O=Cc1nc2ccc([N+](=O)[O-])cc2[nH]1

ion formed	atom	deprotonation enthalpy (kcal/mol)
O=Cc1nc2ccc([N+](=O)[O-])cc2[n-]1	N	321.2